# Enthalpies of isomers (calculated, gas phase, 298.15 K)

## C10H13F5N4O5 (±0.015 eV)

| isomer | ΔH relative to the lowest isomer listed (eV) |
| --- | --- |
| CO[C@@H]([C@@H](C)O)n1nc(F)c([C@@](C)([C@H](F)OC(F)(F)F)[N+](=O)[O-])n1 | 0.093 |
| CO[C@@H]([C@@H](C)O)n1nc(F)c([C@](C)([C@@H](F)OC(F)(F)F)[N+](=O)[O-])n1 | 0.027 |
| CO[C@@H]([C@@H](C)O)n1nc(F)c([C@](C)([C@H](F)OC(F)(F)F)[N+](=O)[O-])n1 | 0.010 |
| CO[C@@H]([C@@H](C)O)n1nc(F)c([C@@](C)([C@@H](F)OC(F)(F)F)[N+](=O)[O-])n1 | 0.000 |

## C14H24O4S (±0.04 eV)

| isomer | ΔH relative to the lowest isomer listed (eV) |
| --- | --- |
| CS(=O)(=O)[C@@H]1C[C@@H](O[C@]23CCCCC[C@H]2C3)CCO1 | 1.829 |
| CO[C@@H]1[C@@H]([C@H](C)[C@H]2CCSC2)CO[C@@H]1[C@@H](O)C(C)=O | 1.061 |
| CC(C)[C@@]12CSCC[C@@H]1C[C@@H](C(=O)O)[C@@H](CO)CO2 | 0.000 |

## C4H6ClNO3 (±0.008 eV)

| isomer | ΔH relative to the lowest isomer listed (eV) |
| --- | --- |
| O=[N+]([O-])[C@@H]1CO[C@H](Cl)C1 | 0.027 |
| O=[N+]([O-])[C@@H]1CO[C@@H](Cl)C1 | 0.000 |

## C7H12O4 (±0.02 eV)

| isomer | ΔH relative to the lowest isomer listed (eV) |
| --- | --- |
| O=C(OCCO)[C@@H](O)C1CC1 | 0.795 |
| O=C(OCC1CC1)[C@@H](O)CO | 0.714 |
| CC(C)COC(=O)[C@@H](O)C=O | 0.034 |
| CC(C)[C@@H](O)C(=O)OCC=O | 0.000 |

## C7H8O2 (±0.018 eV)

| isomer | ΔH relative to the lowest isomer listed (eV) |
| --- | --- |
| CC(=O)[C@@H]1C=C(C=O)C1 | 1.584 |
| O=C(O)C1C=CCC=C1 | 0.137 |
| OCc1ccc(O)cc1 | 0.000 |

## C17H33FN3O2P (±0.015 eV)

| isomer | ΔH relative to the lowest isomer listed (eV) |
| --- | --- |
| C[C@@H]1C[C@@]1(F)[C@H](CN[C@@H]1CCNCN1)[C@]1([P@](C)CO)CCCCO1 | 0.076 |
| C[C@@H]1C[C@@]1(F)[C@@H](CN[C@H]1CCNCN1)[C@]1([P@@](C)CO)CCCCO1 | 0.038 |
| C[C@@H]1C[C@@]1(F)[C@@H](CN[C@H]1CCNCN1)[C@@]1([P@@](C)CO)CCCCO1 | 0.000 |